**Heats of reaction (calculated, gas phase, 298.15 K, machine-learned potential, ±3 kJ/mol)**

reaction	type	ΔH (kJ/mol)	Gibbs energy of reaction (kJ/mol)
CC(Cl)CC1CC1 = CC=CC1CC1 + Cl (hydrogen chloride)	loss of hydrogen chloride	67	22
CC(Cl)CC1CC1 + [H][H] (hydrogen) = CCCCC(C)Cl	opening of the three-membered ring with hydrogen	-150	-119
CC(Cl)CC1CC1 = C=CCC1CC1 (allylcyclopropane) + Cl (hydrogen chloride)	loss of hydrogen chloride	77	31
CC(Cl)CC1CC1 + C (methane) = CC (ethane) + ClCCC1CC1	exchange of groups with methane	25	21
CC(Cl)CC1CC1 + ClCl (chlorine) = CC(Cl)CC1CC1Cl + Cl (hydrogen chloride)	chlorination of a saturated carbon	-120	-116
CC(Cl)CC1CC1 + [H][H] (hydrogen) = CC(C)CC(C)Cl	opening of the three-membered ring with hydrogen	-157	-123
CC(Cl)CC1CC1 + C (methane) = CC(C)Cl + CC1CC1 (methylcyclopropane)	exchange of groups with methane	13	5
CC(Cl)CC1CC1 + ClCl (chlorine) = CC(Cl)C(Cl)C1CC1 + Cl (hydrogen chloride)	chlorination of a saturated carbon	-124	-120
c1cc(SCC2CCCC2)ncn1 + O[N+](=O)[O-] (nitric acid) = O=[N+]([O-])c1cncnc1SCC1CCCC1 + O (water)	nitration of the aromatic ring with nitric acid	-103	-95
c1cc(SCC2CCCC2)ncn1 + ClCl (chlorine) = ClC1CCC(CSc2ccncn2)C1 + Cl (hydrogen chloride)	chlorination of a saturated carbon	-136	-129
c1cc(SCC2CCCC2)ncn1 + O[N+](=O)[O-] (nitric acid) = O=[N+]([O-])c1nccc(SCC2CCCC2)n1 + O (water)	nitration of the aromatic ring with nitric acid	-110	-102
c1cc(SCC2CCCC2)ncn1 + C (methane) = CC1CCCC1 (methylcyclopentane) + CSc1ccncn1	exchange of groups with methane	17	6
c1cc(SCC2CCCC2)ncn1 + ClCl (chlorine) = Clc1cc(SCC2CCCC2)ncn1 + Cl (hydrogen chloride)	chlorination of the aromatic ring	-128	-125
c1cc(SCC2CCCC2)ncn1 + OO (hydrogen peroxide) = O=S(CC1CCCC1)c1ccncn1 + O (water)	oxidation of the sulfur atom with hydrogen peroxide	-196	-191
c1cc(SCC2CCCC2)ncn1 + ClCl (chlorine) = Clc1cncnc1SCC1CCCC1 + Cl (hydrogen chloride)	chlorination of the aromatic ring	-116	-112
c1cc(SCC2CCCC2)ncn1 + ClCl (chlorine) = ClC1CCCC1CSc1ccncn1 + Cl (hydrogen chloride)	chlorination of a saturated carbon	-135	-130
O=C1CC(C(F)(F)F)C(=O)O1 + C (methane) = CC1CC(=O)OC1=O + FC(F)F (fluoroform)	exchange of groups with methane	10	1
O=C1CC(C(F)(F)F)C(=O)O1 + ClCl (chlorine) = O=C1CC(Cl)(C(F)(F)F)C(=O)O1 + Cl (hydrogen chloride)	chlorination of a saturated carbon	-90	-86
O=C1CC(C(F)(F)F)C(=O)O1 + ClCl (chlorine) = O=C1OC(=O)C(C(F)(F)F)C1Cl + Cl (hydrogen chloride)	chlorination of a saturated carbon	-91	-89
CC(=O)Oc1ccc(C)cc1 + O[N+](=O)[O-] (nitric acid) = CC(=O)Oc1ccc(C)c([N+](=O)[O-])c1 + O (water)	nitration of the aromatic ring with nitric acid	-117	-107
CC(=O)Oc1ccc(C)cc1 + ClCl (chlorine) = CC(=O)Oc1ccc(C)cc1Cl + Cl (hydrogen chloride)	chlorination of the aromatic ring	-120	-117
CC(=O)Oc1ccc(C)cc1 + C (methane) = CC (ethane) + Cc1ccc(OC=O)cc1	exchange of groups with methane	42	42
CC(=O)Oc1ccc(C)cc1 + O[N+](=O)[O-] (nitric acid) = CC(=O)Oc1ccc(C)cc1[N+](=O)[O-] + O (water)	nitration of the aromatic ring with nitric acid	-113	-105
CC(=O)Oc1ccc(C)cc1 + ClCl (chlorine) = Cc1ccc(OC(=O)CCl)cc1 + Cl (hydrogen chloride)	chlorination of a saturated carbon	-96	-92
CC(=O)Oc1ccc(C)cc1 + ClCl (chlorine) = CC(=O)Oc1ccc(C)c(Cl)c1 + Cl (hydrogen chloride)	chlorination of the aromatic ring	-125	-120
CC(=O)Oc1ccc(C)cc1 + O (water) = CC(=O)O (acetic acid) + Cc1ccc(O)cc1	hydrolysis of the C(=O)-O bond	-8	-12
CC(=O)Oc1ccc(C)cc1 + ClCl (chlorine) = CC(=O)Oc1ccc(CCl)cc1 + Cl (hydrogen chloride)	chlorination of a saturated carbon	-114	-109
CC(NN)c1cscn1 + ClCl (chlorine) = NNC(CCl)c1cscn1 + Cl (hydrogen chloride)	chlorination of a saturated carbon	-119	-115
CC(NN)c1cscn1 + ClCl (chlorine) = CC(NN)c1ncsc1Cl + Cl (hydrogen chloride)	chlorination of the aromatic ring	-102	-99
CC(NN)c1cscn1 + ClCl (chlorine) = CC(Cl)(NN)c1cscn1 + Cl (hydrogen chloride)	chlorination of a saturated carbon	-137	-132
CC(NN)c1cscn1 + O[N+](=O)[O-] (nitric acid) = CC(NN)c1csc([N+](=O)[O-])n1 + O (water)	nitration of the aromatic ring with nitric acid	-101	-95
CC(NN)c1cscn1 + O[N+](=O)[O-] (nitric acid) = CC(NN)c1ncsc1[N+](=O)[O-] + O (water)	nitration of the aromatic ring with nitric acid	-89	-82
CC(NN)c1cscn1 + C (methane) = CCNN + Cc1cscn1	exchange of groups with methane	25	15
CC(NN)c1cscn1 + ClCl (chlorine) = CC(NN)c1csc(Cl)n1 + Cl (hydrogen chloride)	chlorination of the aromatic ring	-112	-109
COC1NCNCC1CN + ClCl (chlorine) = COC1(Cl)NCNCC1CN + Cl (hydrogen chloride)	chlorination of a saturated carbon	-148	-145
COC1NCNCC1CN + C (methane) = CN (methylamine) + COC1NCNCC1C	exchange of groups with methane	21	13
COC1NCNCC1CN + ClCl (chlorine) = NCC1CNCNC1OCCl + Cl (hydrogen chloride)	chlorination of a saturated carbon	-140	-135